## Enthalpies of isomers (calculated, gas phase, 298.15 K, ±0.2 kcal/mol)

### C10H12N4O

isomer	relative enthalpy (kcal/mol)
C[C@H]1CCN(/C=C/c2cn(C#N)cn2)O1	0.0
C[C@H]1CCN(/C=C\c2cn(C#N)cn2)O1	2.4

### C5H6N2O2

isomer	relative enthalpy (kcal/mol)
N#CC/C(O)=C\C(N)=O	10.2
N#CC/C(O)=C/C(N)=O	0.0

### C11H15NO2

isomer	relative enthalpy (kcal/mol)
C#CC[C@H](C=C)OC/C=C\NC(C)=O	0.0
C#CC[C@H](C=C)OC/C=C/NC(C)=O	2.4